**Conformers, calculated (gas phase, atoms numbered as in the SMILES, hydrogens last, from a machine-learned potential, ±0.004 eV)**

COC[C@H]1C(=O)OC[C@H]1CN

| conformer | shape | relative energy (eV) |
| --- | --- | --- |
| 1 | C1-O2-C3-C4 -178°; O2-C3-C4-C5 -179°; C8-C9-C10-N11 -66°; C9-C10-N11-H23 -73° | 0.000 |
| 2 | C1-O2-C3-C4 172°; O2-C3-C4-C5 -59°; C8-C9-C10-N11 -59°; C9-C10-N11-H23 -70° | 0.023 |
| 3 | C1-O2-C3-C4 -174°; O2-C3-C4-C5 174°; C8-C9-C10-N11 -161°; C9-C10-N11-H23 -50°; hydrogen bond N11-H···O2 2.15 Å | 0.053 |
| 4 | C1-O2-C3-C4 -179°; O2-C3-C4-C5 -179°; C8-C9-C10-N11 -68°; C9-C10-N11-H23 -57° | 0.054 |
| 5 | C1-O2-C3-C4 -73°; O2-C3-C4-C5 -175°; C8-C9-C10-N11 -65°; C9-C10-N11-H23 -75° | 0.059 |

COC[C@H]1C(=O)OC[C@H]1F

| conformer | shape | relative energy (eV) |
| --- | --- | --- |
| 1 | C1-O2-C3-C4 177°; O2-C3-C4-C5 175° | 0.000 |
| 2 | C1-O2-C3-C4 177°; O2-C3-C4-C5 -54° | 0.076 |
| 3 | C1-O2-C3-C4 -83°; O2-C3-C4-C5 172° | 0.083 |
| 4 | C1-O2-C3-C4 -172°; O2-C3-C4-C5 90° | 0.117 |
| 5 | C1-O2-C3-C4 -76°; O2-C3-C4-C5 104° | 0.129 |

COC[C@H]1C(=O)OC[C@H]1O

| conformer | shape | relative energy (eV) |
| --- | --- | --- |
| 1 | C1-O2-C3-C4 -176°; O2-C3-C4-C5 -166°; C8-C9-O10-H20 177°; hydrogen bond O10-H···O2 2.21 Å | 0.000 |
| 2 | C1-O2-C3-C4 170°; O2-C3-C4-C5 -66°; C8-C9-O10-H20 62°; hydrogen bond O10-H···O2 2.07 Å | 0.013 |
| 3 | C1-O2-C3-C4 172°; O2-C3-C4-C5 -67°; C8-C9-O10-H20 130°; hydrogen bond O10-H···O2 1.82 Å | 0.022 |
| 4 | C1-O2-C3-C4 89°; O2-C3-C4-C5 -76°; C8-C9-O10-H20 144°; hydrogen bond O10-H···O2 1.84 Å | 0.039 |
| 5 | C1-O2-C3-C4 -74°; O2-C3-C4-C5 -163°; C8-C9-O10-H20 175°; hydrogen bond O10-H···O2 2.16 Å | 0.048 |

COC[C@H]1C(=O)OC[C@@H]1O

| conformer | shape | relative energy (eV) |
| --- | --- | --- |
| 1 | C1-O2-C3-C4 179°; O2-C3-C4-C5 -173°; C8-C9-O10-H20 -170°; hydrogen bond O10-H···O2 2.27 Å | 0.000 |
| 2 | C1-O2-C3-C4 -84°; O2-C3-C4-C5 -175°; C8-C9-O10-H20 -177° | 0.076 |
| 3 | C1-O2-C3-C4 173°; O2-C3-C4-C5 -64°; C8-C9-O10-H20 63° | 0.081 |
| 4 | C1-O2-C3-C4 170°; O2-C3-C4-C5 -70°; C8-C9-O10-H20 157° | 0.090 |